Calculated effects of one substituent (isolated molecules, 298.15 K, from a machine-learned potential, ±3 kJ/mol)

**Addition of hydrogen cyanide to the carbonyl group with C#N**

substituent      molecule                      product                           reaction enthalpy (kJ/mol)
dimethylamino    CC(=O)c1cccc(N(C)C)c1         CN(C)c1cccc(C(C)(O)C#N)c1         -34
isopropyl        CC(=O)c1cccc(C(C)C)c1         CC(C)c1cccc(C(C)(O)C#N)c1         -34
acetoxy          CC(=O)Oc1cccc(C(C)=O)c1       CC(=O)Oc1cccc(C(C)(O)C#N)c1       -34
amino            CC(=O)c1cccc(N)c1             CC(O)(C#N)c1cccc(N)c1             -34
phenyl           CC(=O)c1cccc(-c2ccccc2)c1     CC(O)(C#N)c1cccc(-c2ccccc2)c1     -34
vinyl            C=Cc1cccc(C(C)=O)c1           C=Cc1cccc(C(C)(O)C#N)c1           -34
methyl           CC(=O)c1cccc(C)c1             Cc1cccc(C(C)(O)C#N)c1             -34
ethyl            CCc1cccc(C(C)=O)c1            CCc1cccc(C(C)(O)C#N)c1            -33
benzyl           CC(=O)c1cccc(Cc2ccccc2)c1     CC(O)(C#N)c1cccc(Cc2ccccc2)c1     -33
tert-butyl       CC(=O)c1cccc(C(C)(C)C)c1      CC(C)(C)c1cccc(C(C)(O)C#N)c1      -33
bromo            CC(=O)c1cccc(Br)c1            CC(O)(C#N)c1cccc(Br)c1            -33
chloro           CC(=O)c1cccc(Cl)c1            CC(O)(C#N)c1cccc(Cl)c1            -33
fluoro           CC(=O)c1cccc(F)c1             CC(O)(C#N)c1cccc(F)c1             -33
hydroxymethyl    CC(=O)c1cccc(CO)c1            CC(O)(C#N)c1cccc(CO)c1            -33
mercapto         CC(=O)c1cccc(S)c1             CC(O)(C#N)c1cccc(S)c1             -33
ethynyl          C#Cc1cccc(C(C)=O)c1           C#Cc1cccc(C(C)(O)C#N)c1           -33
cyclopropyl      CC(=O)c1cccc(C2CC2)c1         CC(O)(C#N)c1cccc(C2CC2)c1         -33
carbamoyl        CC(=O)c1cccc(C(N)=O)c1        CC(O)(C#N)c1cccc(C(N)=O)c1        -33
acetamido        CC(=O)Nc1cccc(C(C)=O)c1       CC(=O)Nc1cccc(C(C)(O)C#N)c1       -32
trifluoromethyl  CC(=O)c1cccc(C(F)(F)F)c1      CC(O)(C#N)c1cccc(C(F)(F)F)c1      -32
methoxy          COc1cccc(C(C)=O)c1            COc1cccc(C(C)(O)C#N)c1            -32
methylthio       CSc1cccc(C(C)=O)c1            CSc1cccc(C(C)(O)C#N)c1            -32
acetyl           CC(=O)c1cccc(C(C)=O)c1        CC(=O)c1cccc(C(C)(O)C#N)c1        -32
cyano            CC(=O)c1cccc(C#N)c1           CC(O)(C#N)c1cccc(C#N)c1           -32
hydroxy          CC(=O)c1cccc(O)c1             CC(O)(C#N)c1cccc(O)c1             -32
aminomethyl      CC(=O)c1cccc(CN)c1            CC(O)(C#N)c1cccc(CN)c1            -32
methoxycarbonyl  COC(=O)c1cccc(C(C)=O)c1       COC(=O)c1cccc(C(C)(O)C#N)c1       -32
nitro            CC(=O)c1cccc([N+](=O)[O-])c1  CC(O)(C#N)c1cccc([N+](=O)[O-])c1  -31
methylsulfonyl   CC(=O)c1cccc(S(C)(=O)=O)c1    CC(O)(C#N)c1cccc(S(C)(=O)=O)c1    -31
carboxy          CC(=O)c1cccc(C(=O)O)c1        CC(O)(C#N)c1cccc(C(=O)O)c1        -31

**Bond dissociation enthalpy**

substituent      molecule           product                      bond dissociation enthalpy (kJ/mol)
carbamoyl        CSCNCC(N)=O        [CH2]SC + [NH]CC(N)=O        315
tert-butyl       CSCNCC(C)(C)C      [CH2]SC + CC(C)(C)C[NH]      317
cyclopropyl      CSCNCC1CC1         [CH2]SC + [NH]CC1CC1         318
hydroxymethyl    CSCNCCO            [CH2]SC + [NH]CCO            318
isopropyl        CSCNCC(C)C         [CH2]SC + CC(C)C[NH]         318
aminomethyl      CSCNCCN            [CH2]SC + [NH]CCN            318
ethyl            CCCNCSC            CCC[NH] + [CH2]SC            319
methyl           CCNCSC             CC[NH] + [CH2]SC             320
H                CNCSC              C[NH] + [CH2]SC              320
amino            CSCNCN             [CH2]SC + [NH]CN             320
phenyl           CSCNCc1ccccc1      [CH2]SC + [NH]Cc1ccccc1      321
methylthio       CSCNCSC            [CH2]SC + CSC[NH]            321
dimethylamino    CSCNCN(C)C         [CH2]SC + CN(C)C[NH]         321
hydroxy          CSCNCO             [CH2]SC + [NH]CO             323
mercapto         CSCNCS             [CH2]SC + [NH]CS             323
vinyl            C=CCNCSC           C=CC[NH] + [CH2]SC           323
methoxy          COCNCSC            COC[NH] + [CH2]SC            325
ethynyl          C#CCNCSC           C#CC[NH] + [CH2]SC           325
formyl           CSCNCC=O           [CH2]SC + [NH]CC=O           325
acetyl           CSCNCC(C)=O        [CH2]SC + CC(=O)C[NH]        325
carboxy          CSCNCC(=O)O        [CH2]SC + [NH]CC(=O)O        326
trifluoromethyl  CSCNCC(F)(F)F      [CH2]SC + [NH]CC(F)(F)F      326
methoxycarbonyl  COC(=O)CNCSC       COC(=O)C[NH] + [CH2]SC       326
methylsulfonyl   CSCNCS(C)(=O)=O    [CH2]SC + CS(=O)(=O)C[NH]    327
benzyl           CSCNCCc1ccccc1     [CH2]SC + [NH]CCc1ccccc1     328
acetamido        CSCNCNC(C)=O       [CH2]SC + CC(=O)NC[NH]       328
fluoro           CSCNCF             [CH2]SC + [NH]CF             330
cyano            CSCNCC#N           [CH2]SC + N#CC[NH]           330
nitro            CSCNC[N+](=O)[O-]  [CH2]SC + [NH]C[N+](=O)[O-]  331
chloro           CSCNCCl            [CH2]SC + [NH]CCl            334
acetoxy          CSCNCOC(C)=O       [CH2]SC + CC(=O)OC[NH]       334
bromo            CSCNCBr            [CH2]SC + [NH]CBr            338